**Calculated conformers (isolated molecules, atoms numbered as in the SMILES, hydrogens last, machine-learned potential, ±0.004 eV)**

C=C[C@H](CC)O/C=C/B(O)O:

conformer: shape, ΔE (eV)
1: C1-C2-C3-C4 -107°; C2-C3-C4-C5 67°; C2-C3-O6-C7 -76°; C3-O6-C7-C8 0°; C7-C8-B9-O10 179°, 0.000
2: C1-C2-C3-C4 -118°; C2-C3-C4-C5 177°; C2-C3-O6-C7 -69°; C3-O6-C7-C8 -178°; C7-C8-B9-O10 -170°, 0.070
3: C1-C2-C3-C4 -118°; C2-C3-C4-C5 178°; C2-C3-O6-C7 -72°; C3-O6-C7-C8 -179°; C7-C8-B9-O10 -180°, 0.137
4: C1-C2-C3-C4 -113°; C2-C3-C4-C5 66°; C2-C3-O6-C7 -161°; C3-O6-C7-C8 -173°; C7-C8-B9-O10 -1°, 0.182

C=C[C@H](CC)O/C=C\B(O)O:

1: C1-C2-C3-C4 -117°; C2-C3-C4-C5 177°; C2-C3-O6-C7 -71°; C3-O6-C7-C8 -174°; C7-C8-B9-O10 -2°, 0.000
2: C1-C2-C3-C4 -114°; C2-C3-C4-C5 -58°; C2-C3-O6-C7 -67°; C3-O6-C7-C8 -176°; C7-C8-B9-O10 1°, 0.033
3: C1-C2-C3-C4 146°; C2-C3-C4-C5 -59°; C2-C3-O6-C7 60°; C3-O6-C7-C8 169°; C7-C8-B9-O10 0°, 0.178